Molecules relaxed and distorted: calculated positions (bohr); atoms in the order of the SMILES, hydrogens last

C=C[C@H](OC#N)[C@@H]1CO1

Relaxed:
| atom | x (bohr) | y (bohr) | z (bohr) |
| --- | --- | --- | --- |
| C1 | -1.970 | -0.529 | 3.718 |
| C2 | -1.443 | 0.876 | 1.700 |
| C3 | 0.692 | 0.284 | -0.036 |
| O4 | 2.663 | 2.242 | 0.200 |
| C5 | 3.769 | 2.244 | 2.371 |
| N6 | 4.789 | 2.259 | 4.314 |
| C7 | -0.046 | 0.327 | -2.759 |
| C8 | -0.880 | -2.002 | -3.982 |
| O9 | 1.582 | -0.990 | -4.440 |
| H10 | -3.519 | -0.062 | 4.961 |
| H11 | -0.853 | -2.177 | 4.181 |
| H12 | -2.539 | 2.549 | 1.264 |
| H13 | 1.567 | -1.524 | 0.427 |
| H14 | -0.730 | 2.129 | -3.457 |
| H15 | -2.173 | -1.891 | -5.559 |
| H16 | -0.911 | -3.739 | -2.901 |

0.0440 hartree higher:
| atom | x (bohr) | y (bohr) | z (bohr) |
| --- | --- | --- | --- |
| C1 | -1.970 | -0.529 | 3.718 |
| C2 | -1.443 | 0.876 | 1.700 |
| C3 | 0.692 | 0.284 | -0.036 |
| O4 | 2.442 | 2.243 | -0.233 |
| C5 | 3.769 | 2.244 | 2.371 |
| N6 | 4.789 | 2.259 | 4.314 |
| C7 | -0.046 | 0.327 | -2.759 |
| C8 | -0.880 | -2.002 | -3.982 |
| O9 | 1.582 | -0.990 | -4.440 |
| H10 | -3.519 | -0.062 | 4.961 |
| H11 | -0.853 | -2.177 | 4.181 |
| H12 | -2.539 | 2.549 | 1.264 |
| H13 | 1.567 | -1.524 | 0.427 |
| H14 | -0.730 | 2.129 | -3.457 |
| H15 | -2.173 | -1.891 | -5.559 |
| H16 | -0.911 | -3.739 | -2.901 |

C=C/C=C(\C(=O)C(N)=O)c1ccco1

Relaxed:
| atom | x (bohr) | y (bohr) | z (bohr) |
| --- | --- | --- | --- |
| C1 | 1.324 | 7.066 | -2.569 |
| C2 | 0.420 | 4.699 | -2.527 |
| C3 | 0.589 | 3.143 | -0.288 |
| C4 | -0.205 | 0.726 | -0.034 |
| C5 | -1.537 | -0.610 | -2.120 |
| O6 | -3.155 | 0.356 | -3.425 |
| C7 | -0.679 | -3.327 | -2.701 |
| N8 | -2.344 | -4.581 | -4.165 |
| O9 | 1.323 | -4.144 | -1.939 |
| C10 | 0.237 | -0.689 | 2.273 |
| C11 | 2.010 | -0.574 | 4.134 |
| C12 | 1.369 | -2.504 | 5.909 |
| C13 | -0.734 | -3.647 | 4.993 |
| O14 | -1.463 | -2.561 | 2.785 |
| H15 | 1.197 | 8.222 | -4.246 |
| H16 | 2.200 | 7.891 | -0.917 |
| H17 | -0.474 | 3.920 | -4.188 |
| H18 | 1.508 | 4.000 | 1.333 |
| H19 | -3.799 | -3.620 | -4.914 |
| H20 | -1.860 | -6.281 | -4.848 |
| H21 | 3.606 | 0.680 | 4.190 |
| H22 | 2.354 | -2.991 | 7.617 |
| H23 | -1.890 | -5.179 | 5.651 |

0.3737 hartree higher:
| atom | x (bohr) | y (bohr) | z (bohr) |
| --- | --- | --- | --- |
| C1 | 1.255 | 7.028 | -2.387 |
| C2 | 0.238 | 4.710 | -2.506 |
| C3 | 0.578 | 3.150 | 0.044 |
| C4 | -0.217 | 0.824 | 0.345 |
| C5 | -1.541 | -0.537 | -1.991 |
| O6 | -3.623 | 0.431 | -3.259 |
| C7 | -0.364 | -3.153 | -2.459 |
| N8 | -2.393 | -4.605 | -4.641 |
| O9 | 1.421 | -4.469 | -1.908 |
| C10 | 0.356 | -0.974 | 2.251 |
| C11 | 2.379 | -0.494 | 4.331 |
| C12 | 1.733 | -2.417 | 6.256 |
| C13 | -0.862 | -3.506 | 4.935 |
| O14 | -1.096 | -2.578 | 2.711 |
| H15 | 1.154 | 8.168 | -4.096 |
| H16 | 2.095 | 7.841 | -0.761 |
| H17 | -0.324 | 4.234 | -4.210 |
| H18 | 1.391 | 4.169 | 1.094 |
| H19 | -3.711 | -3.805 | -4.977 |
| H20 | -1.883 | -6.223 | -4.599 |
| H21 | 3.945 | 0.768 | 4.213 |
| H22 | 2.430 | -3.406 | 7.637 |
| H23 | -1.784 | -5.391 | 5.804 |

C=C(/C=C/CC(=O)O)OC(F)(F)F

Relaxed:
| atom | x (bohr) | y (bohr) | z (bohr) |
| --- | --- | --- | --- |
| C1 | 0.233 | -5.277 | 1.060 |
| C2 | -0.404 | -2.839 | 0.960 |
| C3 | 0.319 | -1.169 | -1.102 |
| C4 | -0.207 | 1.297 | -1.211 |
| C5 | 0.556 | 2.922 | -3.386 |
| C6 | 1.966 | 5.255 | -2.561 |
| O7 | 2.209 | 5.980 | -0.426 |
| O8 | 2.925 | 6.504 | -4.565 |
| O9 | -1.817 | -1.560 | 2.763 |
| C10 | -2.613 | -2.750 | 4.867 |
| F11 | -3.891 | -1.086 | 6.217 |
| F12 | -4.132 | -4.694 | 4.369 |
| F13 | -0.712 | -3.617 | 6.271 |
| H14 | -0.285 | -6.526 | 2.578 |
| H15 | 1.340 | -6.029 | -0.477 |
| H16 | 1.360 | -2.075 | -2.613 |
| H17 | -1.214 | 2.199 | 0.319 |
| H18 | 1.714 | 1.897 | -4.744 |
| H19 | -1.103 | 3.589 | -4.424 |
| H20 | 3.755 | 7.986 | -3.897 |

0.0114 hartree higher:
| atom | x (bohr) | y (bohr) | z (bohr) |
| --- | --- | --- | --- |
| C1 | 0.203 | -5.281 | 1.073 |
| C2 | -0.384 | -2.813 | 0.978 |
| C3 | 0.351 | -1.162 | -1.086 |
| C4 | -0.179 | 1.271 | -1.216 |
| C5 | 0.552 | 2.877 | -3.327 |
| C6 | 1.971 | 5.242 | -2.550 |
| O7 | 2.224 | 5.982 | -0.342 |
| O8 | 2.912 | 6.494 | -4.528 |
| O9 | -1.820 | -1.516 | 2.740 |
| C10 | -2.663 | -2.785 | 4.935 |
| F11 | -3.900 | -1.066 | 6.172 |
| F12 | -4.152 | -4.686 | 4.425 |
| F13 | -0.707 | -3.659 | 6.272 |
| H14 | -0.280 | -6.522 | 2.582 |
| H15 | 1.322 | -6.049 | -0.487 |
| H16 | 1.320 | -2.117 | -2.580 |
| H17 | -1.206 | 2.256 | 0.339 |
| H18 | 1.710 | 1.937 | -4.747 |
| H19 | -1.124 | 3.555 | -4.480 |
| H20 | 3.703 | 7.973 | -4.004 |